Conformers (calculated, gas phase, atoms numbered as in the SMILES, hydrogens last, from a machine-learned potential, ±0.1 kcal/mol):

**C[S@@](=O)[C@H](CCCl)N=O**

| conformer | shape | ΔE (kcal/mol) |
| --- | --- | --- |
| 1 | C1-S2-C4-C5 -160°; S2-C4-C5-C6 177°; C4-C5-C6-Cl7 -63°; S2-C4-N8-O9 -101° | 0.00 |
| 2 | C1-S2-C4-C5 -78°; S2-C4-C5-C6 163°; C4-C5-C6-Cl7 -63°; S2-C4-N8-O9 122° | 0.09 |
| 3 | C1-S2-C4-C5 -155°; S2-C4-C5-C6 87°; C4-C5-C6-Cl7 65°; S2-C4-N8-O9 -95° | 0.16 |
| 4 | C1-S2-C4-C5 -145°; S2-C4-C5-C6 82°; C4-C5-C6-Cl7 61°; S2-C4-N8-O9 -33° | 0.32 |
| 5 | C1-S2-C4-C5 176°; S2-C4-C5-C6 72°; C4-C5-C6-Cl7 175°; S2-C4-N8-O9 -127° | 1.28 |

**O[C@@H](Cl)CCC(F)(F)F**

| conformer | shape | ΔE (kcal/mol) |
| --- | --- | --- |
| 1 | H10-O1-C2-Cl3 61°; O1-C2-C4-C5 -56°; C2-C4-C5-C6 180°; C4-C5-C6-F7 -180° | 0.00 |
| 2 | H10-O1-C2-Cl3 60°; O1-C2-C4-C5 61°; C2-C4-C5-C6 179°; C4-C5-C6-F7 180° | 0.54 |
| 3 | H10-O1-C2-Cl3 60°; O1-C2-C4-C5 176°; C2-C4-C5-C6 -178°; C4-C5-C6-F7 -59° | 0.59 |
| 4 | H10-O1-C2-Cl3 66°; O1-C2-C4-C5 57°; C2-C4-C5-C6 69°; C4-C5-C6-F7 174° | 0.68 |
| 5 | H10-O1-C2-Cl3 -67°; O1-C2-C4-C5 -74°; C2-C4-C5-C6 74°; C4-C5-C6-F7 -71° | 2.13 |

**FC(F)CO[SiH2]S**

| conformer | shape | ΔE (kcal/mol) |
| --- | --- | --- |
| 1 | F1-C2-C4-O5 -173°; C2-C4-O5-Si6 -159°; C4-O5-Si6-S7 55°; O5-Si6-S7-H13 65° | 0.00 |
| 2 | F1-C2-C4-O5 -70°; C2-C4-O5-Si6 85°; C4-O5-Si6-S7 -98°; O5-Si6-S7-H13 75° | 0.00 |
| 3 | F1-C2-C4-O5 -68°; C2-C4-O5-Si6 163°; C4-O5-Si6-S7 61°; O5-Si6-S7-H13 68° | 0.02 |
| 4 | F1-C2-C4-O5 -64°; C2-C4-O5-Si6 -105°; C4-O5-Si6-S7 63°; O5-Si6-S7-H13 69° | 0.38 |
| 5 | F1-C2-C4-O5 -71°; C2-C4-O5-Si6 69°; C4-O5-Si6-S7 -90°; O5-Si6-S7-H13 -85° | 0.77 |

**C[C@@H](N=O)P(C)C**

| conformer | shape | ΔE (kcal/mol) |
| --- | --- | --- |
| 1 | C1-C2-N3-O4 19°; C1-C2-P5-C6 -76° | 0.00 |
| 2 | C1-C2-N3-O4 -136°; C1-C2-P5-C6 172° | 1.79 |
| 3 | C1-C2-N3-O4 16°; C1-C2-P5-C6 57° | 2.51 |

**Br[C@@H]1CCC=C[C@H]1[C@@H]1CO1**

| conformer | shape | ΔE (kcal/mol) |
| --- | --- | --- |
| 1 | C6-C7-C8-C9 31° | 0.00 |
| 2 | C6-C7-C8-C9 -95° | 0.12 |
| 3 | C6-C7-C8-C9 30° | 0.98 |
| 4 | C6-C7-C8-C9 139° | 1.26 |
| 5 | C6-C7-C8-C9 -81° | 1.70 |

**Br[C@@H]1CCC=C[C@H]1[C@H]1CO1**

| conformer | shape | ΔE (kcal/mol) |
| --- | --- | --- |
| 1 | C6-C7-C8-C9 -138° | 0.00 |
| 2 | C6-C7-C8-C9 -16° | 1.08 |
| 3 | C6-C7-C8-C9 -10° | 1.52 |
| 4 | C6-C7-C8-C9 65° | 3.73 |